Reaction thermochemistry (computed, gas phase, 298.15 K, from a machine-learned potential, ±0.8 kcal/mol)

reaction	heat of reaction (kcal/mol)	Gibbs energy of reaction (kcal/mol)
O=c1cc(-c2ccc(Cl)cc2)cc[nH]1 + chlorine, ClCl = O=c1cc(-c2ccc(Cl)cc2)c(Cl)c[nH]1 + hydrogen chloride, Cl	-23.5	-23.1
O=c1cc(-c2ccc(Cl)cc2)cc[nH]1 + nitric acid, O[N+](=O)[O-] = O=c1cc(-c2ccc(Cl)c([N+](=O)[O-])c2)cc[nH]1 + water, O	-22.9	-21.3
O=c1cc(-c2ccc(Cl)cc2)cc[nH]1 + nitric acid, O[N+](=O)[O-] = O=c1cc(-c2ccc(Cl)cc2[N+](=O)[O-])cc[nH]1 + water, O	-24.3	-22.7
O=c1cc(-c2ccc(Cl)cc2)cc[nH]1 + chlorine, ClCl = O=c1cc(-c2ccc(Cl)c(Cl)c2)cc[nH]1 + hydrogen chloride, Cl	-27.0	-26.3
O=c1cc(-c2ccco2)cc[nH]1 + nitric acid, O[N+](=O)[O-] = O=c1cc(-c2ccco2)cc([N+](=O)[O-])[nH]1 + water, O	-27.5	-26.1
O=c1cc(-c2ccco2)cc[nH]1 + chlorine, ClCl = O=c1cc(-c2ccco2)cc(Cl)[nH]1 + hydrogen chloride, Cl	-27.8	-27.4
O=c1cc(-c2ccco2)cc[nH]1 + chlorine, ClCl = O=c1cc(-c2cc(Cl)co2)cc[nH]1 + hydrogen chloride, Cl	-25.6	-25.1
O=c1cc(-c2ccco2)cc[nH]1 + nitric acid, O[N+](=O)[O-] = O=c1[nH]ccc(-c2ccco2)c1[N+](=O)[O-] + water, O	-20.8	-19.3
O=c1cc(-c2cccs2)cc[nH]1 + nitric acid, O[N+](=O)[O-] = O=c1cc(-c2sccc2[N+](=O)[O-])cc[nH]1 + water, O	-25.1	-23.5
O=c1cc(-c2cccs2)cc[nH]1 + nitric acid, O[N+](=O)[O-] = O=c1cc(-c2cccs2)c([N+](=O)[O-])c[nH]1 + water, O	-22.8	-21.3
O=c1cc(-c2cccs2)cc[nH]1 + chlorine, ClCl = O=c1cc(-c2ccc(Cl)s2)cc[nH]1 + hydrogen chloride, Cl	-25.2	-24.8
O=c1cc(-c2cccs2)cc[nH]1 + chlorine, ClCl = O=c1[nH]ccc(-c2cccs2)c1Cl + hydrogen chloride, Cl	-25.2	-24.6
O=c1cc(B(O)O)cc[nH]1 + nitric acid, O[N+](=O)[O-] = O=c1cc(B(O)O)cc([N+](=O)[O-])[nH]1 + water, O	-27.4	-26.0
O=c1cc(B(O)O)cc[nH]1 + nitric acid, O[N+](=O)[O-] = O=c1cc(B(O)O)c([N+](=O)[O-])c[nH]1 + water, O	-28.5	-26.9
O=c1cc(B(O)O)cc[nH]1 + chlorine, ClCl = O=c1cc(B(O)O)cc(Cl)[nH]1 + hydrogen chloride, Cl	-28.0	-27.5
O=c1cc(B(O)O)cc[nH]1 + chlorine, ClCl = O=c1[nH]ccc(B(O)O)c1Cl + hydrogen chloride, Cl	-29.1	-28.1
O=c1cc(Br)cc[nH]1 + chlorine, ClCl = O=c1[nH]ccc(Br)c1Cl + hydrogen chloride, Cl	-25.6	-25.0
O=c1cc(Br)cc[nH]1 + chlorine, ClCl = O=c1cc(Br)cc(Cl)[nH]1 + hydrogen chloride, Cl	-27.2	-26.8
O=c1cc(Br)cc[nH]1 + hydrogen chloride, Cl = O=c1cc(Cl)cc[nH]1 + hydrogen bromide, Br	0.9	0.9
O=c1cc(Br)cc[nH]1 + nitric acid, O[N+](=O)[O-] = O=c1[nH]ccc(Br)c1[N+](=O)[O-] + water, O	-20.0	-18.9
O=c1cc(Br)cc[nH]1 + nitric acid, O[N+](=O)[O-] = O=c1cc(Br)c([N+](=O)[O-])c[nH]1 + water, O	-21.5	-20.1
O=c1cc(C(F)(F)F)cc[nH]1 + methane, C = Cc1cc[nH]c(=O)c1 + fluoroform, FC(F)F	2.4	0.4
O=c1cc(C(F)(F)F)cc[nH]1 + chlorine, ClCl = O=c1[nH]ccc(C(F)(F)F)c1Cl + hydrogen chloride, Cl	-23.5	-22.8
O=c1cc(C(F)(F)F)cc[nH]1 + chlorine, ClCl = O=c1cc(C(F)(F)F)c(Cl)c[nH]1 + hydrogen chloride, Cl	-22.9	-22.3
O=c1cc(C(F)(F)F)cc[nH]1 + nitric acid, O[N+](=O)[O-] = O=c1cc(C(F)(F)F)c([N+](=O)[O-])c[nH]1 + water, O	-20.4	-18.5
O=c1cc(C(F)(F)F)cc[nH]1 + nitric acid, O[N+](=O)[O-] = O=c1[nH]ccc(C(F)(F)F)c1[N+](=O)[O-] + water, O	-17.1	-15.7